## Geometry, calculated (gas phase, Å, at the energy minimum)

18
C6H8N2OS
N -0.390 0.577 1.845
C 0.668 0.318 0.883
C 0.059 -0.394 -0.341
O -2.018 1.261 -0.479
H 3.202 -1.966 2.407
C 1.369 1.554 0.431
H -0.882 -1.073 -2.912
H 0.847 -0.785 -0.984
H -0.576 -1.198 0.030
H -2.213 -1.244 -1.712
C 1.671 -0.573 1.486
N 1.883 2.532 0.089
H -2.348 -0.070 -3.048
H -1.127 1.119 1.403
H -0.025 1.083 2.640
C 2.485 -1.315 1.970
C -1.667 -0.560 -2.358
S -0.939 0.735 -1.353
SMILES: C#C[C@@](N)(C#N)C[S@@](C)=O